A distorted molecule, calculated positions (Å) and forces (eV/Å, ±0.009). Atoms in the order of the SMILES, hydrogens last

**C=CCCCCN[N+](=O)[O-]**

Energy above the relaxed shape: 1.824 eV

atom x y z Fx Fy Fz
C1 0.010 2.718 2.213 2.209 -2.734 0.136
C2 -0.881 1.936 1.624 -1.091 1.198 -0.482
C3 -0.894 0.465 1.647 0.914 0.092 -1.685
C4 -0.879 -0.070 0.171 -0.408 -4.003 3.976
C5 0.414 0.158 -0.464 1.018 -2.811 -1.901
C6 0.331 -0.387 -1.906 3.598 -1.234 -1.088
N7 0.275 -1.902 -2.013 0.865 5.032 -1.488
N8 1.299 -2.623 -1.500 -9.833 -3.034 -0.636
O9 2.313 -2.182 -1.482 9.809 3.727 0.522
O10 0.897 -3.721 -1.190 0.600 -2.434 1.008
H11 0.066 3.739 2.077 -0.146 1.950 -0.036
H12 0.941 2.196 2.598 -1.284 0.873 0.026
H13 -1.695 2.423 1.030 0.537 -0.493 0.648
H14 -0.054 0.040 2.209 0.019 0.213 -0.261
H15 -1.757 0.141 2.130 -1.648 -0.661 0.766
H16 -1.074 -1.258 0.346 0.656 2.405 -0.662
H17 -1.715 0.190 -0.418 -0.875 0.969 -0.548
H18 0.652 1.159 -0.545 0.431 2.286 -0.032
H19 1.320 -0.349 -0.003 -1.311 0.521 -0.108
H20 1.343 -0.186 -2.407 -1.438 0.138 0.545
H21 -0.422 0.026 -2.575 -0.238 -0.132 0.399
H22 -0.598 -2.239 -1.852 -2.383 -1.867 0.897